# Conformers (computed, gas phase, atoms numbered as in the SMILES, hydrogens last, machine-learned potential, ±0.1 kcal/mol)

## COc1ccc(/C=C\OC[S@@](C)=O)cc1

conformer	shape	relative energy (kcal/mol)
1	C1-O2-C3-C4 -1°; C5-C6-C7-C8 -176°; C7-C8-O9-C10 169°; C8-O9-C10-S11 -72°; O9-C10-S11-C12 -42°	0.00
2	C1-O2-C3-C4 0°; C5-C6-C7-C8 -170°; C7-C8-O9-C10 162°; C8-O9-C10-S11 -72°; O9-C10-S11-C12 -44°	0.02
3	C1-O2-C3-C4 -178°; C5-C6-C7-C8 -173°; C7-C8-O9-C10 168°; C8-O9-C10-S11 -71°; O9-C10-S11-C12 -42°	0.09
4	C1-O2-C3-C4 0°; C5-C6-C7-C8 10°; C7-C8-O9-C10 162°; C8-O9-C10-S11 -72°; O9-C10-S11-C12 -43°	0.10
5	C1-O2-C3-C4 0°; C5-C6-C7-C8 166°; C7-C8-O9-C10 -153°; C8-O9-C10-S11 73°; O9-C10-S11-C12 58°	0.16

## COc1ccc(/C=C\OCS)cc1

conformer	shape	relative energy (kcal/mol)
1	C1-O2-C3-C4 180°; C5-C6-C7-C8 1°; C7-C8-O9-C10 -180°; C8-O9-C10-S11 71°; O9-C10-S11-H23 66°	0.00
2	C1-O2-C3-C4 -179°; C5-C6-C7-C8 -177°; C7-C8-O9-C10 176°; C8-O9-C10-S11 -69°; O9-C10-S11-H23 -66°	0.01
3	C1-O2-C3-C4 0°; C5-C6-C7-C8 -4°; C7-C8-O9-C10 -166°; C8-O9-C10-S11 76°; O9-C10-S11-H23 -78°	0.58
4	C1-O2-C3-C4 0°; C5-C6-C7-C8 179°; C7-C8-O9-C10 -161°; C8-O9-C10-S11 78°; O9-C10-S11-H23 -76°	0.59

## COc1ccc(/C=C/OC[SiH3])cc1

conformer	shape	relative energy (kcal/mol)
1	C1-O2-C3-C4 -1°; C5-C6-C7-C8 27°; C7-C8-O9-C10 1°; C8-O9-C10-Si11 179°	0.00
2	C1-O2-C3-C4 0°; C5-C6-C7-C8 157°; C7-C8-O9-C10 1°; C8-O9-C10-Si11 80°	1.30
3	C1-O2-C3-C4 178°; C5-C6-C7-C8 152°; C7-C8-O9-C10 0°; C8-O9-C10-Si11 81°	1.41
4	C1-O2-C3-C4 179°; C5-C6-C7-C8 -21°; C7-C8-O9-C10 157°; C8-O9-C10-Si11 179°	1.77